Reaction thermochemistry, calculated (gas phase, 298.15 K, from a machine-learned potential, ±3 kJ/mol)

reaction: type; reaction enthalpy (kJ/mol); Gibbs energy of reaction (kJ/mol); log10 K
CC1CCCC([N+](=O)[O-])N1 + FC(F)F (fluoroform) → O=[N+]([O-])C1CCCC(C(F)(F)F)N1 + C (methane): reverse of the exchange of groups with methane; -26; -19; 3.3
NC1CCCC(C(F)(F)F)N1 + 2 O (water) → O=[N+]([O-])C1CCCC(C(F)(F)F)N1 + 3 [H][H] (hydrogen): reverse of the reduction of the nitro group with hydrogen; 433; 419; -73.5
O=[N+]([O-])C1CCCC(Cl)(C(F)(F)F)N1 + Cl (hydrogen chloride) → O=[N+]([O-])C1CCCC(C(F)(F)F)N1 + ClCl (chlorine): reverse of the chlorination of a saturated carbon; 118; 113; -19.8
O=[N+]([O-])C1CCC(Cl)C(C(F)(F)F)N1 + Cl (hydrogen chloride) → O=[N+]([O-])C1CCCC(C(F)(F)F)N1 + ClCl (chlorine): reverse of the chlorination of a saturated carbon; 108; 105; -18.4
O=[N+]([O-])C1CC(Cl)CC(CO)N1 + Cl (hydrogen chloride) → O=[N+]([O-])C1CCCC(CO)N1 + ClCl (chlorine): reverse of the chlorination of a saturated carbon; 111; 110; -19.2
O=CC1CCCC([N+](=O)[O-])N1 + [H][H] (hydrogen) → O=[N+]([O-])C1CCCC(CO)N1: reverse of the loss of hydrogen from the alcohol; -81; -44; 7.7
NC1CCCC(CO)N1 + 2 O (water) → O=[N+]([O-])C1CCCC(CO)N1 + 3 [H][H] (hydrogen): reverse of the reduction of the nitro group with hydrogen; 430; 415; -72.7
O=[N+]([O-])C1NC(CO)CCC1Cl + Cl (hydrogen chloride) → O=[N+]([O-])C1CCCC(CO)N1 + ClCl (chlorine): reverse of the chlorination of a saturated carbon; 107; 103; -18.1
C=C1CCCC([N+](=O)[O-])N1 + O (water) → O=[N+]([O-])C1CCCC(CO)N1: reverse of the loss of water; -25; 23; -4.0
CC1CCCC([N+](=O)[O-])N1 + CO (methanol) → O=[N+]([O-])C1CCCC(CO)N1 + C (methane): reverse of the exchange of groups with methane; -26; -17; 3.0
O=[N+]([O-])C1CCC=CN1 + Cl (hydrogen chloride) → O=[N+]([O-])C1CCCC(Cl)N1: reverse of the loss of hydrogen chloride; -55; -7; 1.3
O=[N+]([O-])C1(Cl)CCCC(Cl)N1 + Cl (hydrogen chloride) → O=[N+]([O-])C1CCCC(Cl)N1 + ClCl (chlorine): reverse of the chlorination of a saturated carbon; 114; 111; -19.4
O=[N+]([O-])C1CCCC(Cl)(Cl)N1 + Cl (hydrogen chloride) → O=[N+]([O-])C1CCCC(Cl)N1 + ClCl (chlorine): reverse of the chlorination of a saturated carbon; 114; 110; -19.3
O=[N+]([O-])C1CCCC(O)N1 + Cl (hydrogen chloride) → O=[N+]([O-])C1CCCC(Cl)N1 + O (water): reverse of the exchange of chlorine for hydroxyl; -8; -10; 1.8
NC1CCCC(Cl)N1 + 2 O (water) → O=[N+]([O-])C1CCCC(Cl)N1 + 3 [H][H] (hydrogen): reverse of the reduction of the nitro group with hydrogen; 446; 433; -75.9
O=[N+]([O-])C1CCC=CN1 + O (water) → O=[N+]([O-])C1CCCC(O)N1: reverse of the loss of water; -47; 3; -0.5
O=C1CCCC([N+](=O)[O-])N1 + [H][H] (hydrogen) → O=[N+]([O-])C1CCCC(O)N1: reverse of the loss of hydrogen from the alcohol; -20; 20; -3.4
O=[N+]([O-])C1CCCC(O)(Cl)N1 + Cl (hydrogen chloride) → O=[N+]([O-])C1CCCC(O)N1 + ClCl (chlorine): reverse of the chlorination of a saturated carbon; 135; 134; -23.5
NC1CCCC(O)N1 + 2 O (water) → O=[N+]([O-])C1CCCC(O)N1 + 3 [H][H] (hydrogen): reverse of the reduction of the nitro group with hydrogen; 430; 417; -73.1
O=[N+]([O-])C1NC(O)CCC1Cl + Cl (hydrogen chloride) → O=[N+]([O-])C1CCCC(O)N1 + ClCl (chlorine): reverse of the chlorination of a saturated carbon; 107; 106; -18.5
O=[N+]([O-])C1NC(S)CCC1Cl + Cl (hydrogen chloride) → O=[N+]([O-])C1CCCC(S)N1 + ClCl (chlorine): reverse of the chlorination of a saturated carbon; 116; 114; -20.0
O=[N+]([O-])C1CC(Cl)CC(S)N1 + Cl (hydrogen chloride) → O=[N+]([O-])C1CCCC(S)N1 + ClCl (chlorine): reverse of the chlorination of a saturated carbon; 120; 119; -20.9
NC1CCCC(S)N1 + 2 O (water) → O=[N+]([O-])C1CCCC(S)N1 + 3 [H][H] (hydrogen): reverse of the reduction of the nitro group with hydrogen; 432; 418; -73.3
O=[N+]([O-])C1(Cl)CCCCN1 + Cl (hydrogen chloride) → O=[N+]([O-])C1CCCCN1 + ClCl (chlorine): reverse of the chlorination of a saturated carbon; 121; 117; -20.5
O=[N+]([O-])C1NCCCC1Cl + Cl (hydrogen chloride) → O=[N+]([O-])C1CCCCN1 + ClCl (chlorine): reverse of the chlorination of a saturated carbon; 106; 104; -18.3
NC1CCCCN1 + 2 O (water) → O=[N+]([O-])C1CCCCN1 + 3 [H][H] (hydrogen): reverse of the reduction of the nitro group with hydrogen; 428; 414; -72.5
OC1CCCC(Cc2ccccc2Cl)N1 + Cl (hydrogen chloride) → OC1CCCC(Cc2ccccc2)N1 + ClCl (chlorine): reverse of the chlorination of the aromatic ring; 119; 115; -20.2
CC1CCCC(O)N1 + Cc1ccccc1 (toluene) → OC1CCCC(Cc2ccccc2)N1 + C (methane): reverse of the exchange of groups with methane; -16; -4; 0.7
O=C1CCCC(Cc2ccccc2)N1 + [H][H] (hydrogen) → OC1CCCC(Cc2ccccc2)N1: reverse of the loss of hydrogen from the alcohol; -10; 29; -5.1
OC1CC(Cl)CC(Cc2ccccc2)N1 + Cl (hydrogen chloride) → OC1CCCC(Cc2ccccc2)N1 + ClCl (chlorine): reverse of the chlorination of a saturated carbon; 127; 123; -21.6
OC1CCCC(Cc2ccc(Cl)cc2)N1 + Cl (hydrogen chloride) → OC1CCCC(Cc2ccccc2)N1 + ClCl (chlorine): reverse of the chlorination of the aromatic ring; 123; 120; -21.0
OC1NC(Cc2ccccc2)CCC1Cl + Cl (hydrogen chloride) → OC1CCCC(Cc2ccccc2)N1 + ClCl (chlorine): reverse of the chlorination of a saturated carbon; 134; 130; -22.8
C1=CNC(Cc2ccccc2)CC1 + O (water) → OC1CCCC(Cc2ccccc2)N1: reverse of the loss of water; -45; 4; -0.7
O=[N+]([O-])c1cccc(CC2CCCC(O)N2)c1 + O (water) → OC1CCCC(Cc2ccccc2)N1 + O[N+](=O)[O-] (nitric acid): reverse of the nitration of the aromatic ring with nitric acid; 125; 118; -20.6
OC1CCC=CN1 + Cl (hydrogen chloride) → OC1CCCC(Cl)N1: reverse of the loss of hydrogen chloride; -66; -19; 3.3
ClC1CCC=CN1 + O (water) → OC1CCCC(Cl)N1: reverse of the loss of water; -49; 0; -0.1
OC1CC(Cl)CC(Cl)N1 + Cl (hydrogen chloride) → OC1CCCC(Cl)N1 + ClCl (chlorine): reverse of the chlorination of a saturated carbon; 110; 109; -19.0
OC1CCCC(O)N1 + Cl (hydrogen chloride) → OC1CCCC(Cl)N1 + O (water): reverse of the exchange of chlorine for hydroxyl; -24; -25; 4.4
OC1NC(Cl)CCC1Cl + Cl (hydrogen chloride) → OC1CCCC(Cl)N1 + ClCl (chlorine): reverse of the chlorination of a saturated carbon; 124; 122; -21.4
O=C1CCCC(Cl)N1 + [H][H] (hydrogen) → OC1CCCC(Cl)N1: reverse of the loss of hydrogen from the alcohol; -22; 17; -3.0
O=C1CCCC(F)N1 + [H][H] (hydrogen) → OC1CCCC(F)N1: reverse of the loss of hydrogen from the alcohol; -19; 20; -3.6
FC1CCC=CN1 + O (water) → OC1CCCC(F)N1: reverse of the loss of water; -65; -14; 2.5
OC1NC(F)CCC1Cl + Cl (hydrogen chloride) → OC1CCCC(F)N1 + ClCl (chlorine): reverse of the chlorination of a saturated carbon; 127; 124; -21.8
OC1CCCC(F)(Cl)N1 + Cl (hydrogen chloride) → OC1CCCC(F)N1 + ClCl (chlorine): reverse of the chlorination of a saturated carbon; 130; 127; -22.2
OC1NC(S)CCC1Cl + Cl (hydrogen chloride) → OC1CCCC(S)N1 + ClCl (chlorine): reverse of the chlorination of a saturated carbon; 134; 132; -23.1
O=C1CCCC(S)N1 + [H][H] (hydrogen) → OC1CCCC(S)N1: reverse of the loss of hydrogen from the alcohol; -13; 27; -4.7
SC1CCC=CN1 + O (water) → OC1CCCC(S)N1: reverse of the loss of water; -42; 7; -1.3
OC1(Cl)CCCC(S)N1 + Cl (hydrogen chloride) → OC1CCCC(S)N1 + ClCl (chlorine): reverse of the chlorination of a saturated carbon; 143; 141; -24.7
OC1CCCC(c2ccccc2Cl)N1 + Cl (hydrogen chloride) → OC1CCCC(c2ccccc2)N1 + ClCl (chlorine): reverse of the chlorination of the aromatic ring; 120; 117; -20.5
OC1CCCC(c2ccc(Cl)cc2)N1 + Cl (hydrogen chloride) → OC1CCCC(c2ccccc2)N1 + ClCl (chlorine): reverse of the chlorination of the aromatic ring; 124; 121; -21.3
C1=CNC(c2ccccc2)CC1 + O (water) → OC1CCCC(c2ccccc2)N1: reverse of the loss of water; -45; 4; -0.7
OC1CC(Cl)CC(c2ccccc2)N1 + Cl (hydrogen chloride) → OC1CCCC(c2ccccc2)N1 + ClCl (chlorine): reverse of the chlorination of a saturated carbon; 130; 127; -22.3
O=C1CCCC(c2ccccc2)N1 + [H][H] (hydrogen) → OC1CCCC(c2ccccc2)N1: reverse of the loss of hydrogen from the alcohol; -9; 29; -5.1
O=[N+]([O-])c1ccccc1C1CCCC(O)N1 + O (water) → OC1CCCC(c2ccccc2)N1 + O[N+](=O)[O-] (nitric acid): reverse of the nitration of the aromatic ring with nitric acid; 109; 102; -17.8
O=[N+]([O-])c1cccc(C2CCCC(O)N2)c1 + O (water) → OC1CCCC(c2ccccc2)N1 + O[N+](=O)[O-] (nitric acid): reverse of the nitration of the aromatic ring with nitric acid; 129; 123; -21.5
OC1NC(c2ccccc2)CCC1Cl + Cl (hydrogen chloride) → OC1CCCC(c2ccccc2)N1 + ClCl (chlorine): reverse of the chlorination of a saturated carbon; 125; 122; -21.4
OC1CCC(Cl)CN1 + Cl (hydrogen chloride) → OC1CCCCN1 + ClCl (chlorine): reverse of the chlorination of a saturated carbon; 133; 130; -22.8
C1=CNCCC1 + O (water) → OC1CCCCN1: reverse of the loss of water; -46; 3; -0.5
OC1(Cl)CCCCN1 + Cl (hydrogen chloride) → OC1CCCCN1 + ClCl (chlorine): reverse of the chlorination of a saturated carbon; 154; 152; -26.6
O=C1CCCCN1 + [H][H] (hydrogen) → OC1CCCCN1: reverse of the loss of hydrogen from the alcohol; -8; 30; -5.3